**Conformers (computed, gas phase, atoms numbered as in the SMILES, hydrogens last, ±0.4 kJ/mol)**

C#CC/C=C/N[C@@H](C=C)P(C)C

conformer: shape | ΔE (kJ/mol)
1: C2-C3-C4-C5 -122°; C4-C5-N6-C7 -13°; C5-N6-C7-C8 76°; N6-C7-C8-C9 -144°; N6-C7-P10-C11 -87° | 0.0
2: C2-C3-C4-C5 3°; C4-C5-N6-C7 9°; C5-N6-C7-C8 71°; N6-C7-C8-C9 11°; N6-C7-P10-C11 177° | 0.5
3: C2-C3-C4-C5 123°; C4-C5-N6-C7 14°; C5-N6-C7-C8 66°; N6-C7-C8-C9 -131°; N6-C7-P10-C11 72° | 1.8
4: C2-C3-C4-C5 117°; C4-C5-N6-C7 -17°; C5-N6-C7-C8 79°; N6-C7-C8-C9 14°; N6-C7-P10-C11 -81° | 3.2
5: C2-C3-C4-C5 -117°; C4-C5-N6-C7 9°; C5-N6-C7-C8 73°; N6-C7-C8-C9 8°; N6-C7-P10-C11 -48° | 3.4

C#CC/C=C\N[C@@H](C=C)P(C)C

1: C2-C3-C4-C5 55°; C4-C5-N6-C7 -165°; C5-N6-C7-C8 73°; N6-C7-C8-C9 7°; N6-C7-P10-C11 -50° | 0.0
2: C2-C3-C4-C5 58°; C4-C5-N6-C7 -164°; C5-N6-C7-C8 70°; N6-C7-C8-C9 10°; N6-C7-P10-C11 75° | 2.3
3: C2-C3-C4-C5 134°; C4-C5-N6-C7 -149°; C5-N6-C7-C8 74°; N6-C7-C8-C9 5°; N6-C7-P10-C11 -49° | 9.8

C=C[C@@H](Br)N/C=C/C(C)(C)C

1: C1-C2-C3-Br4 -136°; C2-C3-N5-C6 171°; C3-N5-C6-C7 -5°; C6-C7-C8-C9 120° | 0.0
2: C1-C2-C3-Br4 -135°; C2-C3-N5-C6 171°; C3-N5-C6-C7 149°; C6-C7-C8-C9 122° | 0.3
3: C1-C2-C3-Br4 108°; C2-C3-N5-C6 173°; C3-N5-C6-C7 -4°; C6-C7-C8-C9 1° | 1.8
4: C1-C2-C3-Br4 -6°; C2-C3-N5-C6 169°; C3-N5-C6-C7 -9°; C6-C7-C8-C9 -123° | 5.6
5: C1-C2-C3-Br4 -1°; C2-C3-N5-C6 169°; C3-N5-C6-C7 148°; C6-C7-C8-C9 2° | 5.8

C=C[C@@H](Br)N/C=C\C(C)(C)C

1: C1-C2-C3-Br4 108°; C2-C3-N5-C6 173°; C3-N5-C6-C7 154°; C6-C7-C8-C9 61° | 0.0
2: C1-C2-C3-Br4 106°; C2-C3-N5-C6 172°; C3-N5-C6-C7 153°; C6-C7-C8-C9 115° | 0.4
3: C1-C2-C3-Br4 108°; C2-C3-N5-C6 172°; C3-N5-C6-C7 155°; C6-C7-C8-C9 -13° | 0.6
4: C1-C2-C3-Br4 7°; C2-C3-N5-C6 -56°; C3-N5-C6-C7 -153°; C6-C7-C8-C9 128° | 5.9
5: C1-C2-C3-Br4 118°; C2-C3-N5-C6 -48°; C3-N5-C6-C7 -143°; C6-C7-C8-C9 125° | 7.3

C=C[C@@H](Br)N/C=C/Cc1ccccc1

1: C1-C2-C3-Br4 -134°; C2-C3-N5-C6 174°; C3-N5-C6-C7 143°; C6-C7-C8-C9 114°; C7-C8-C9-C10 -46° | 0.0
2: C1-C2-C3-Br4 107°; C2-C3-N5-C6 173°; C3-N5-C6-C7 -5°; C6-C7-C8-C9 -3°; C7-C8-C9-C10 92° | 2.1
3: C1-C2-C3-Br4 -135°; C2-C3-N5-C6 170°; C3-N5-C6-C7 146°; C6-C7-C8-C9 -120°; C7-C8-C9-C10 -117° | 2.4
4: C1-C2-C3-Br4 107°; C2-C3-N5-C6 177°; C3-N5-C6-C7 145°; C6-C7-C8-C9 115°; C7-C8-C9-C10 134° | 2.6
5: C1-C2-C3-Br4 -141°; C2-C3-N5-C6 -63°; C3-N5-C6-C7 -159°; C6-C7-C8-C9 117°; C7-C8-C9-C10 124° | 7.5

C=C[C@@H](Br)N/C=C/c1ccc(OC)cc1

1: C1-C2-C3-Br4 107°; C2-C3-N5-C6 172°; C3-N5-C6-C7 -3°; C6-C7-C8-C9 -161°; C10-C11-O12-C13 -1° | 0.0
2: C1-C2-C3-Br4 106°; C2-C3-N5-C6 173°; C3-N5-C6-C7 149°; C6-C7-C8-C9 -22°; C10-C11-O12-C13 0° | 3.2
3: C1-C2-C3-Br4 -138°; C2-C3-N5-C6 -62°; C3-N5-C6-C7 -164°; C6-C7-C8-C9 158°; C10-C11-O12-C13 -180° | 4.9
4: C1-C2-C3-Br4 -3°; C2-C3-N5-C6 168°; C3-N5-C6-C7 147°; C6-C7-C8-C9 154°; C10-C11-O12-C13 -180° | 5.8
5: C1-C2-C3-Br4 114°; C2-C3-N5-C6 -53°; C3-N5-C6-C7 -148°; C6-C7-C8-C9 -164°; C10-C11-O12-C13 179° | 9.0